Calculated conformers of O=C(O[C@@H]1CCCCS[C@@H]1B(O)O)c1cc2cnoc2cn1 (isolated molecules, atoms numbered as in the SMILES, hydrogens last, ±0.004 eV):

{"conformer": "1", "shape": "O1-C2-O3-C4 0°; C2-O3-C4-C5 -78°; S9-C10-B11-O12 1°; C10-B11-O12-H33 -1°; C10-B11-O13-H34 -179°", "relative_energy_ev": 0.000}
{"conformer": "2", "shape": "O1-C2-O3-C4 3°; C2-O3-C4-C5 179°; S9-C10-B11-O12 18°; C10-B11-O12-H33 -6°; C10-B11-O13-H34 -177°", "relative_energy_ev": 0.067}
{"conformer": "3", "shape": "O1-C2-O3-C4 7°; C2-O3-C4-C5 -78°; S9-C10-B11-O12 174°; C10-B11-O12-H33 -179°; C10-B11-O13-H34 5°", "relative_energy_ev": 0.081}
{"conformer": "4", "shape": "O1-C2-O3-C4 -5°; C2-O3-C4-C5 -119°; S9-C10-B11-O12 9°; C10-B11-O12-H33 -3°; C10-B11-O13-H34 9°; hydrogen bond O13-H···O1 2.11 Å", "relative_energy_ev": 0.086}
{"conformer": "5", "shape": "O1-C2-O3-C4 4°; C2-O3-C4-C5 -172°; S9-C10-B11-O12 172°; C10-B11-O12-H33 178°; C10-B11-O13-H34 178°", "relative_energy_ev": 0.325}